Electron affinities of radicals, computed (gas phase, 298.15 K, from a machine-learned potential, ±0.03 eV)

radical: anion | electron affinity (eV)
[O]C(Cc1nnc2n[nH]nc2n1)C(F)F: [O-]C(Cc1nnc2n[nH]nc2n1)C(F)F | 2.887
OC(Cc1nnc2c(n1)=N[N]N=2)C(F)F: OC(Cc1nnc2n[n-]nc2n1)C(F)F | 4.731
OC(Cc1nnco1)Oc1cc2c(c3c1N=C[N]3)CC2: OC(Cc1nnco1)Oc1cc2c(c3[n-]cnc13)CC2 | 3.374